## Reaction thermochemistry (calculated, isolated molecules, 298.15 K, from a machine-learned potential, ±0.8 kcal/mol)

reaction                                                                                           reaction enthalpy (kcal/mol)  ΔG (kcal/mol)
C#Cc1ccc2cc([N+](=O)[O-])oc2c1 + ClCl → C#Cc1ccc2cc([N+](=O)[O-])oc2c1Cl + Cl                      -25.7                         -25.2
C#Cc1ccc2cc([N+](=O)[O-])oc2c1 + [H][H] → C=Cc1ccc2cc([N+](=O)[O-])oc2c1                           -41.5                         -32.7
C#Cc1ccc2cc([N+](=O)[O-])oc2c1 + C → C#C + Cc1ccc2cc([N+](=O)[O-])oc2c1                            7.1                           6.4
C#Cc1ccc2cc([N+](=O)[O-])oc2c1 + O[N+](=O)[O-] → C#Cc1ccc2c([N+](=O)[O-])c([N+](=O)[O-])oc2c1 + O  -16.5                         -15.1
C#Cc1ccc2cc([N+](=O)[O-])oc2c1 + 3 [H][H] → C#Cc1ccc2cc(N)oc2c1 + 2 O                              -118.0                        -114.8
C#Cc1ccc2cc([N+](=O)[O-])oc2c1 + ClCl → C#Cc1cc(Cl)c2cc([N+](=O)[O-])oc2c1 + Cl                    -28.2                         -27.7
C#Cc1ccc2cc([N+](=O)[O-])oc2c1 + O[N+](=O)[O-] → C#Cc1ccc2cc([N+](=O)[O-])oc2c1[N+](=O)[O-] + O    -18.6                         -17.6
Oc1cccc(OCS)c1 + O[N+](=O)[O-] → O=[N+]([O-])c1ccc(O)cc1OCS + O                                    -25.6                         -24.1
Oc1cccc(OCS)c1 + ClCl → Oc1cccc(OCS)c1Cl + Cl                                                      -28.8                         -28.0
Oc1cccc(OCS)c1 + ClCl → Oc1cccc(OC(S)Cl)c1 + Cl                                                    -27.7                         -27.1
Oc1cccc(OCS)c1 + O[N+](=O)[O-] → O=[N+]([O-])c1ccc(OCS)cc1O + O                                    -35.3                         -33.2
Oc1cccc(OCS)c1 + ClCl → Oc1cc(OCS)ccc1Cl + Cl                                                      -30.4                         -29.8
O=P(O)(O)CC1CO1 + C → CC1CO1 + CP(=O)(O)O                                                          2.8                           -0.9
O=P(O)(O)CC1CO1 + ClCl → O=P(O)(O)CC1OC1Cl + Cl                                                    -29.9                         -29.6
O=P(O)(O)CC1CO1 + O → O=P(O)(O)CC(O)CO                                                             -26.1                         -14.5
O=P(O)(O)CC1CO1 + ClCl → O=P(O)(O)C(Cl)C1CO1 + Cl                                                  -22.9                         -22.7